## Enthalpies of isomers, calculated (gas phase, 298.15 K, from a machine-learned potential, ±0.008 eV)

### C4H4FN

{"isomer": "C#C[C@H]1C[N@]1F", "enthalpy_above_the_lowest_of_these_ev": 0.000}
{"isomer": "C#C[C@H]1C[N@@]1F", "enthalpy_above_the_lowest_of_these_ev": 0.063}

### C7H13NSi

{"isomer": "C#CC/N=C/[Si](C)(C)C", "enthalpy_above_the_lowest_of_these_ev": 0.000}
{"isomer": "C#CC/N=C\\[Si](C)(C)C", "enthalpy_above_the_lowest_of_these_ev": 0.130}

### C8H12O4

{"isomer": "O=C(/C=C\\[C@H](O)CCO)[C@@H]1CO1", "enthalpy_above_the_lowest_of_these_ev": 0.000}
{"isomer": "O=C(/C=C/[C@H](O)CCO)[C@@H]1CO1", "enthalpy_above_the_lowest_of_these_ev": 0.010}
{"isomer": "O=C(/C=C/[C@H](O)CCO)[C@H]1CO1", "enthalpy_above_the_lowest_of_these_ev": 0.037}
{"isomer": "O=C(/C=C\\[C@H](O)CCO)[C@H]1CO1", "enthalpy_above_the_lowest_of_these_ev": 0.076}